Calculated geometry (isolated molecules, Å, at the energy minimum)

**CCO[C@@H]1C[C@H]2CCN[C@@H](OC)[C@@H]21, C10H19NO2**

Rotational constants (GHz): 0.929, 0.694, 0.461

32
CCO[C@@H]1C[C@H]2CCN[C@@H](OC)[C@@H]21
C -0.083 1.391 -2.916
H -0.076 1.230 -0.390
H -4.344 0.572 -0.347
H -0.899 1.969 -2.473
O 0.152 0.210 -2.167
C -3.609 0.396 0.437
H -0.909 -2.500 0.103
C 0.567 0.470 -0.856
H 3.170 -0.846 0.979
H 2.490 0.340 -1.412
H 3.580 1.517 0.282
C 0.394 -1.794 1.834
H 2.029 1.994 0.948
C -2.578 -0.603 -0.028
C 2.527 -0.055 1.375
H -0.367 1.077 -3.916
H 0.478 0.332 1.775
H -3.051 -1.552 -0.305
H 1.245 -1.502 -0.515
C 1.083 -0.489 1.379
H 1.026 -2.669 1.684
H -0.066 -1.822 2.818
H 2.901 0.224 2.362
H -3.133 1.343 0.686
H -2.042 -0.235 -0.909
O -1.668 -0.827 1.038
H 0.810 2.014 -2.962
C -0.568 -1.606 0.632
H -4.124 0.027 1.321
N 1.938 1.000 -0.873
C 2.557 1.179 0.447
C 0.571 -0.786 -0.032

**CCO[C@@H]1C[C@@H]2COC[C@@H]2N(/C=N\c2ncnc(NO)n2)C1, C13H20N6O3**

Rotational constants (GHz): 0.364, 0.192, 0.163

42
CCO[C@@H]1C[C@@H]2COC[C@@H]2N(/C=N\c2ncnc(NO)n2)C1
C 1.447 0.786 -0.417
H 1.655 1.043 -3.002
H 1.409 1.790 -0.864
C -2.911 -2.060 -0.614
N -2.680 -1.002 0.166
O 1.738 0.362 3.724
C 2.427 1.504 3.218
C -1.787 1.629 1.057
H 2.385 -0.212 1.210
H 3.292 -0.777 -3.516
C 2.343 0.800 0.800
C 1.815 1.767 1.853
N -3.240 0.328 -1.731
H -0.315 0.443 3.973
H 0.048 -0.684 0.281
H -0.076 2.376 2.667
N -2.827 -3.287 -0.031
C -2.873 0.173 -0.438
H 2.285 2.360 3.886
C 0.343 1.500 2.172
N -2.782 1.309 0.317
N -0.493 1.225 1.017
H -3.667 -0.729 -3.435
H 0.413 -0.179 -2.693
H -0.624 0.452 -0.890
H 2.044 -1.986 -3.202
H -2.159 -3.374 0.717
C 2.222 -0.969 -3.543
C 0.032 0.365 -0.028
H -2.973 -3.976 -1.760
H 3.487 1.261 3.175
O -2.723 -4.378 -0.909
C 0.425 0.337 3.178
H -1.961 2.393 1.810
N -3.258 -2.041 -1.905
H 1.876 -0.881 -4.571
H 1.961 2.799 1.531
C -3.397 -0.806 -2.390
C 1.490 0.014 -2.662
H 3.356 1.076 0.507
O 1.989 -0.130 -1.341
H 0.262 -0.621 2.681

**CCO[C@@H]1C[C@@H]2COC[C@H]2N(/C=N\c2ncnc(NO)n2)C1, C13H20N6O3**

Rotational constants (GHz): 0.409, 0.214, 0.177

42
CCO[C@@H]1C[C@@H]2COC[C@H]2N(/C=N\c2ncnc(NO)n2)C1
C 2.765 -0.212 -3.116
H -4.731 1.247 0.028
N -0.795 -1.293 3.442
C 0.159 -0.720 2.695
H 0.139 1.181 -2.820
H -0.784 -1.162 0.658
H -2.544 -0.899 4.444
C -2.679 0.714 -0.263
N 1.248 -1.465 2.361
C 1.749 -1.557 1.181
H -0.581 -1.945 -0.903
H -1.340 3.211 3.069
H 2.766 -1.930 1.113
N 1.189 -1.313 -0.021
C 3.460 -1.414 -1.224
H -0.196 1.028 -0.390
C -4.079 0.926 -0.782
H 1.564 -2.155 -1.881
C 1.755 -0.024 -2.004
N 0.154 0.581 2.336
H 2.112 0.769 -1.337
C -0.233 -1.120 -0.273
C 0.295 0.221 -2.328
H 3.857 -2.418 -1.087
O 3.843 -0.955 -2.519
N -0.962 2.581 2.377
H 3.870 -0.756 -0.450
O 0.221 3.109 1.833
C -0.884 1.277 2.784
H 3.162 0.722 -3.508
H -4.474 0.003 -1.203
H 2.345 -0.794 -3.942
H -2.680 -0.043 0.529
H -2.272 1.637 0.159
H -0.086 -0.560 -2.991
H -4.083 1.689 -1.558
N -1.884 0.826 3.552
C 1.945 -1.339 -1.254
C -0.500 0.188 -1.028
H 0.817 2.337 1.846
O -1.866 0.293 -1.353
C -1.765 -0.466 3.830